# Calculated conformers (isolated molecules, atoms numbered as in the SMILES, hydrogens last, ±0.4 kJ/mol)

## CS[C@@]12CSO[C@H]1C[C@@H](CNc1cccnc1C(C)=O)[C@H](O)S2

conformer  shape                                                                                                                                                                                                                                                                            energy above the lowest (kJ/mol)
1          C1-S2-C3-C4 -67°; C8-C9-C10-N11 58°; C9-C10-N11-C12 83°; C10-N11-C12-C13 34°; N16-C17-C18-C19 -6°; S2 on C3 axial; C4 on C3 equatorial; O6 on C7 equatorial; C10 on C9 equatorial; O22 on C21 equatorial; hydrogen bond N11-H···O20 1.84 Å                                       0.0
2          C1-S2-C3-C4 69°; C8-C9-C10-N11 64°; C9-C10-N11-C12 175°; C10-N11-C12-C13 -6°; N16-C17-C18-C19 -1°; S2 on C3 axial; C4 on C3 equatorial; O6 on C7 equatorial; C10 on C9 equatorial; O22 on C21 equatorial; hydrogen bond N11-H···O20 1.84 Å                                       5.2
3          C1-S2-C3-C4 68°; C8-C9-C10-N11 -155°; C9-C10-N11-C12 70°; C10-N11-C12-C13 13°; N16-C17-C18-C19 1°; S2 on C3 axial; C4 on C3 equatorial; O6 on C7 equatorial; C10 on C9 equatorial; O22 on C21 equatorial; hydrogen bond N11-H···O20 1.87 Å                                       8.5
4          C1-S2-C3-C4 -59°; C8-C9-C10-N11 -157°; C9-C10-N11-C12 70°; C10-N11-C12-C13 14°; N16-C17-C18-C19 1°; S2 on C3 axial; C4 on C3 equatorial; O6 on C7 equatorial; C10 on C9 equatorial; O22 on C21 equatorial; hydrogen bond N11-H···O20 1.87 Å                                      10.0
5          C1-S2-C3-C4 -59°; C8-C9-C10-N11 -167°; C9-C10-N11-C12 173°; C10-N11-C12-C13 -7°; N16-C17-C18-C19 -4°; S2 on C3 axial; C4 on C3 equatorial; O6 on C7 equatorial; C10 on C9 equatorial; O22 on C21 equatorial; hydrogen bond N11-H···O22 2.11 Å; hydrogen bond N11-H···O20 1.91 Å  11.0

## CN(CC(F)(F)F)[C@@H]1CC[C@@H](F)C[C@@H]1B(O)O

conformer  shape                                                                                                                                                                                          energy above the lowest (kJ/mol)
1          C1-N2-C3-C4 -71°; N2-C3-C4-F5 53°; C1-N2-C8-C9 -50°; C13-C14-B15-O16 30°; C14-B15-O16-H32 177°; N2 on C8 equatorial; F12 on C11 equatorial; B15 on C14 axial; hydrogen bond O17-H···N2 1.89 Å  0.0
2          C1-N2-C3-C4 -98°; N2-C3-C4-F5 57°; C1-N2-C8-C9 164°; C13-C14-B15-O16 6°; C14-B15-O16-H32 176°; N2 on C8 axial; F12 on C11 axial; B15 on C14 equatorial                                         19.3
3          C1-N2-C3-C4 72°; N2-C3-C4-F5 64°; C1-N2-C8-C9 173°; C13-C14-B15-O16 -176°; C14-B15-O16-H32 3°; N2 on C8 axial; F12 on C11 axial; B15 on C14 equatorial                                         19.5
4          C1-N2-C3-C4 64°; N2-C3-C4-F5 174°; C1-N2-C8-C9 -174°; C13-C14-B15-O16 -57°; C14-B15-O16-H32 180°; N2 on C8 equatorial; F12 on C11 equatorial; B15 on C14 axial                                 29.6
5          C1-N2-C3-C4 99°; N2-C3-C4-F5 -176°; C1-N2-C8-C9 -45°; C13-C14-B15-O16 12°; C14-B15-O16-H32 176°; N2 on C8 axial; F12 on C11 axial; B15 on C14 equatorial                                       34.9

## CN(CC(F)(F)F)[C@@H]1CC[C@@H](F)C[C@H]1B(O)O

conformer  shape                                                                                                                                                                                                energy above the lowest (kJ/mol)
1          C1-N2-C3-C4 -86°; N2-C3-C4-F5 -59°; C1-N2-C8-C9 -74°; C13-C14-B15-O16 147°; C14-B15-O16-H32 5°; N2 on C8 equatorial; F12 on C11 equatorial; B15 on C14 equatorial; hydrogen bond O16-H···N2 1.91 Å   0.0
2          C1-N2-C3-C4 -75°; N2-C3-C4-F5 51°; C1-N2-C8-C9 45°; C13-C14-B15-O16 -25°; C14-B15-O16-H32 -178°; N2 on C8 equatorial; F12 on C11 equatorial; B15 on C14 equatorial; hydrogen bond O17-H···N2 1.84 Å  5.9
3          C1-N2-C3-C4 -85°; N2-C3-C4-F5 -58°; C1-N2-C8-C9 -74°; C13-C14-B15-O16 -109°; C14-B15-O16-H32 -179°; N2 on C8 equatorial; F12 on C11 equatorial; B15 on C14 equatorial                                25.0
4          C1-N2-C3-C4 -79°; N2-C3-C4-F5 -53°; C1-N2-C8-C9 -72°; C13-C14-B15-O16 -115°; C14-B15-O16-H32 -178°; N2 on C8 equatorial; F12 on C11 equatorial; B15 on C14 equatorial                                25.5
5          C1-N2-C3-C4 98°; N2-C3-C4-F5 -177°; C1-N2-C8-C9 -45°; C13-C14-B15-O16 133°; C14-B15-O16-H32 178°; N2 on C8 axial; F12 on C11 axial; B15 on C14 axial                                                 28.5

## CN(CC(F)(F)F)[C@@H]1CC[C@H](F)C[C@@H]1B(O)O

conformer  shape                                                                                                                                                                                      energy above the lowest (kJ/mol)
1          C1-N2-C3-C4 -70°; N2-C3-C4-F5 174°; C1-N2-C8-C9 -51°; C13-C14-B15-O16 41°; C14-B15-O16-H32 177°; N2 on C8 equatorial; F12 on C11 axial; B15 on C14 axial; hydrogen bond O17-H···N2 1.93 Å  0.0
2          C1-N2-C3-C4 99°; N2-C3-C4-F5 -59°; C1-N2-C8-C9 -33°; C13-C14-B15-O16 67°; C14-B15-O16-H32 2°; N2 on C8 equatorial; F12 on C11 axial; B15 on C14 axial                                      26.3
3          C1-N2-C3-C4 -70°; N2-C3-C4-F5 -64°; C1-N2-C8-C9 -53°; C13-C14-B15-O16 60°; C14-B15-O16-H32 -178°; N2 on C8 equatorial; F12 on C11 axial; B15 on C14 axial                                  35.0

## C1CS[C@@H]2[C@@H]3SCCC[C@@H]3O[C@H]2C1

conformer  shape                    energy above the lowest (kJ/mol)
1          differs in other angles  0.0
2          differs in other angles  4.5
3          differs in other angles  8.2
4          differs in other angles  20.1
5          differs in other angles  25.1

## C1CS[C@@H]2[C@@H]3SCCC[C@H]3O[C@H]2C1

conformer  shape                                                                                   energy above the lowest (kJ/mol)
1          C5 on C4 equatorial; O11 on C12 equatorial; C4 on C5 equatorial; O11 on C10 equatorial  0.0
2          differs in other angles                                                                 13.5
3          differs in other angles                                                                 30.5